## Calculated isomers (isolated molecules, 298.15 K)

### C12H14O2 (±0.2 kcal/mol)

isomer                  relative enthalpy (kcal/mol)
C=CCO/C=C\c1ccc(OC)cc1  0.0
C=CCO/C=C/c1ccc(OC)cc1  0.4

### C9H16O (±0.5 kcal/mol)

isomer                         relative enthalpy (kcal/mol)
C[C@@H]1CC[C@@H]2OCC[C@@H]2C1  0.0
C=C[C@@H]1CCCC[C@H]1CO         11.5
CO[C@@H]1CC[C@@H]2CC[C@@H]2C1  25.9
CC#CCOCC(C)(C)C                45.1

### C11H19N3O3 (±0.3 kcal/mol)

isomer                                         relative enthalpy (kcal/mol)
NC(=O)[C@@]12CCOC[C@@H]1NCC[C@@H]1CON[C@H]12   0.0
NC(=O)[C@@]12CCOC[C@@H]1NCC[C@H]1CON[C@@H]12   0.8
NC(=O)[C@@]12CCOC[C@@H]1NCC[C@@H]1CON[C@@H]12  3.8
NC(=O)[C@@]12CCOC[C@H]1NCC[C@@H]1CON[C@@H]12   4.0

### C7H13O3PS (±0.2 kcal/mol)

isomer                         relative enthalpy (kcal/mol)
CP(C)CC(=O)/C=C(\O)[S@@](C)=O  0.0
CP(C)CC(=O)/C=C(/O)[S@@](C)=O  0.7

### C8H14O2 (±0.2 kcal/mol)

isomer                     relative enthalpy (kcal/mol)
CC[C@@H]1CC[C@H]1C(=O)OC   0.0
CC[C@@H]1CC[C@@H]1C(=O)OC  1.0

### C5H7NO6 (±0.5 kcal/mol)

isomer                              relative enthalpy (kcal/mol)
O=C(O)CCC(=O)[C@@H](O)[N+](=O)[O-]  0.0
CC(=O)OCC(=O)[C@@H](O)[N+](=O)[O-]  12.4